**Bond dissociation enthalpies, computed (isolated molecules, 298.15 K, from a machine-learned potential, ±0.019 eV)**

**NC(CO)CCO**

bond  radicals formed       bond dissociation enthalpy (eV)
O-H   NC(CO)CC[O] + [H]     4.644
O-H   NC(C[O])CCO + [H]     4.596
N-H   [NH]C(CO)CCO + [H]    4.435
C-H   NC([CH]CO)CO + [H]    4.309
C-H   NC(CO)C[CH]O + [H]    4.184
C-O   [CH2]CC(N)CO + [OH]   4.168
C-O   [CH2]C(N)CCO + [OH]   4.136
C-H   NC([CH]O)CCO + [H]    4.122
C-H   N[C](CO)CCO + [H]     3.930
C-N   [NH2] + OC[CH]CCO     3.807
C-C   [CH2]C(N)CO + [CH2]O  3.806
C-C   N[CH]CO + [CH2]CO     3.711
C-C   N[CH]CCO + [CH2]O     3.572

**NC(CO)CCl**

bond  radicals formed      bond dissociation enthalpy (eV)
O-H   NC(C[O])CCl + [H]    4.624
N-H   [NH]C(CO)CCl + [H]   4.417
C-H   NC([CH]Cl)CO + [H]   4.267
C-O   [CH2]C(N)CCl + [OH]  4.170
C-H   NC([CH]O)CCl + [H]   4.055
C-H   N[C](CO)CCl + [H]    3.904
C-N   [NH2] + OC[CH]CCl    3.837
C-Cl  [CH2]C(N)CO + [Cl]   3.703
C-C   N[CH]CO + [CH2]Cl    3.636
C-C   N[CH]CCl + [CH2]O    3.442